Conformers, computed (gas phase, atoms numbered as in the SMILES, hydrogens last, from a machine-learned potential, ±0.4 kJ/mol)

**COc1cc2cccc(Br)c2[nH]1**

conformer,shape,energy above the lowest (kJ/mol)
1,C1-O2-C3-C4 0°,0.00
2,C1-O2-C3-C4 -180°,16.59

**CC[C@]12CCCC[C@H]1[C@H]1NCC[C@H](F)C[C@H]1[C@@H](C#N)O2**

conformer,shape,energy above the lowest (kJ/mol)
1,C1-C2-C3-C4 -64°; C2 on C3 equatorial; O20 on C3 axial; C9 on C8 equatorial; C2 on C3 axial; C4 on C3 equatorial; C7 on C8 axial; N10 on C9 equatorial; C15 on C16 axial; C18 on C17 equatorial,0.00
2,C1-C2-C3-C4 73°; C2 on C3 equatorial; O20 on C3 axial; C9 on C8 equatorial; C2 on C3 axial; C4 on C3 equatorial; C7 on C8 axial; N10 on C9 equatorial; C15 on C16 axial; C18 on C17 equatorial,5.00
3,C1-C2-C3-C4 70°,9.09
4,C1-C2-C3-C4 -72°,10.92
5,C1-C2-C3-C4 -58°; hydrogen bond N10-H···O20 2.28 Å,11.32

**CC[C@]12CCCC[C@H]1[C@@H]1NCC[C@H](F)C[C@H]1[C@@H](C#N)O2**

conformer,shape,energy above the lowest (kJ/mol)
1,C1-C2-C3-C4 178°; C2 on C3 axial; O20 on C3 equatorial; C9 on C8 axial; C2 on C3 equatorial; C4 on C3 axial; C7 on C8 equatorial; N10 on C9 equatorial; C15 on C16 equatorial; C18 on C17 axial,0.00
2,C1-C2-C3-C4 -54°; C2 on C3 axial; O20 on C3 equatorial; C9 on C8 axial; C2 on C3 equatorial; C4 on C3 axial; C7 on C8 equatorial; N10 on C9 equatorial; C15 on C16 equatorial; C18 on C17 axial,0.13
3,C1-C2-C3-C4 -67°,19.37
4,C1-C2-C3-C4 -58°,27.69
5,C1-C2-C3-C4 -58°,28.06

**CC(C)[C@H]1CCC[C@H](C)C1**

conformer,shape,energy above the lowest (kJ/mol)
1,C1-C2-C4-C5 180°; C2 on C4 axial; C9 on C8 equatorial,0.00
2,C1-C2-C4-C5 180°; C2 on C4 equatorial; C9 on C8 axial,1.70
3,C1-C2-C4-C5 72°; C2 on C4 axial; C9 on C8 equatorial,14.30
4,C1-C2-C4-C5 -76°; C2 on C4 axial; C9 on C8 equatorial,14.34
5,C1-C2-C4-C5 -179°,17.82

**CC(C)[C@H]1CCC[C@@H](C)C1**

conformer,shape,energy above the lowest (kJ/mol)
1,C1-C2-C4-C5 168°; C2 on C4 equatorial; C9 on C8 equatorial,0.00
2,C1-C2-C4-C5 66°; C2 on C4 equatorial; C9 on C8 equatorial,0.01
3,C1-C2-C4-C5 56°,24.28
4,C1-C2-C4-C5 161°,25.09

**N#C[C@H]1CCCC[C@@H]1C(F)(F)F**

conformer,shape,energy above the lowest (kJ/mol)
1,C7-C8-C9-F10 54°; C2 on C3 equatorial; C9 on C8 equatorial,0.00
2,C7-C8-C9-F10 -64°; C2 on C3 axial; C9 on C8 axial,0.15
3,C7-C8-C9-F10 62°,19.43
4,C7-C8-C9-F10 49°,25.36